## Bond dissociation enthalpies of CC(C)CC(C)CS(C)(=O)=O (computed, gas phase, 298.15 K, from a machine-learned potential, ±0.5 kcal/mol)

| bond | radicals formed | bond dissociation enthalpy (kcal/mol) |
| --- | --- | --- |
| C-S | CC(C)CC(C)C[S](=O)=O + methyl radical ([CH3]) | 70.6 |
| C-S | [CH2]C(C)CC(C)C + C[S](=O)=O | 72.1 |
| C-C | [CH2]C(C)C + C[CH]CS(C)(=O)=O | 85.2 |
| C-C | CC(C)C[CH]CS(C)(=O)=O + methyl radical ([CH3]) | 85.6 |
| C-C | methyl radical ([CH3]) + C[CH]CC(C)CS(C)(=O)=O | 87.0 |
| C-C | isopropyl radical (C[CH]C) + [CH2]C(C)CS(C)(=O)=O | 87.6 |
| C-C | C[CH]CC(C)C + [CH2]S(C)(=O)=O | 90.4 |
| C-H | C[C](CC(C)C)CS(C)(=O)=O + hydrogen atom ([H]) | 93.9 |
| C-H | C[C](C)CC(C)CS(C)(=O)=O + hydrogen atom ([H]) | 95.5 |
| C-H | CC(C)CC(C)[CH]S(C)(=O)=O + hydrogen atom ([H]) | 99.0 |
| C-H | CC(C)[CH]C(C)CS(C)(=O)=O + hydrogen atom ([H]) | 99.1 |
| C-H | [CH2]C(C)CC(C)CS(C)(=O)=O + hydrogen atom ([H]) | 101.9 |
| C-H | [CH2]C(CC(C)C)CS(C)(=O)=O + hydrogen atom ([H]) | 102.0 |
| C-H | [CH2]S(=O)(=O)CC(C)CC(C)C + hydrogen atom ([H]) | 104.5 |